Calculated geometry (isolated molecules, Å, at the energy minimum)

CNc1nc(F)c(C(N)=O)c(S(N)(=O)=O)c1C(F)F, C8H9F3N4O3S

Rotational constants (GHz): 0.463, 0.329, 0.214

28
CNc1nc(F)c(C(N)=O)c(S(N)(=O)=O)c1C(F)F
H -2.334 2.797 0.300
O -0.426 1.705 3.056
H 0.194 -1.346 3.512
H 3.046 -1.376 -3.627
N -2.372 2.213 1.122
N 1.503 -0.832 -2.375
C 1.446 -0.285 1.042
H 3.123 -2.124 -2.019
F -0.731 0.789 -3.089
H 3.555 -0.427 -2.217
N 1.881 -0.588 -0.151
H -1.690 2.424 1.852
C 2.888 -1.212 -2.565
H -0.161 -0.133 4.699
C 0.165 0.103 1.391
F -1.230 -1.316 -2.809
C -0.357 -0.142 -0.971
C -0.756 0.168 0.322
H -2.271 0.166 -1.983
C -0.121 0.548 2.799
O -3.312 0.484 -0.324
O -2.670 -0.064 2.005
H 0.888 -0.824 -3.165
C 1.011 -0.521 -1.165
F 2.367 -0.356 2.002
S -2.437 0.637 0.790
N 0.045 -0.385 3.749
C -1.245 -0.100 -2.181

Nc1ccc(CF)o1, C5H6FNO

Rotational constants (GHz): 6.272, 1.238, 1.042

14
Nc1ccc(CF)o1
F -2.055 0.730 2.330
C 0.518 0.025 1.231
H 0.656 0.153 2.289
O -0.464 -0.078 -0.775
H 2.569 -0.443 0.394
H -2.723 -0.344 0.771
H -2.397 1.371 0.456
C -0.649 0.147 0.567
H 2.220 -0.652 -2.367
N 1.222 -0.672 -2.238
C -2.038 0.480 0.973
C 0.859 -0.337 -0.943
C 1.517 -0.288 0.241
H 0.766 -0.093 -2.927

CP(C)[C@@H]1C[C@@H](OC(=O)c2cscn2)N[C@@H]1/C(=N/O)C(F)(F)CN, C13H19F2N4O3PS

Rotational constants (GHz): 0.306, 0.106, 0.089

43
CP(C)[C@@H]1C[C@@H](OC(=O)c2cscn2)N[C@@H]1/C(=N/O)C(F)(F)CN
H 1.830 3.107 -3.541
H 3.017 3.387 -0.907
C 1.060 2.483 -3.089
H 0.668 1.824 -3.863
F 3.505 -1.751 -1.226
H -0.069 0.047 -1.879
C 0.287 0.687 -1.072
C 1.967 -0.764 0.287
C 2.311 -1.935 -0.618
C -0.832 1.634 -0.581
O 3.942 -1.010 1.296
H -1.142 2.258 1.518
H 1.334 3.465 -0.360
C -4.298 -0.057 1.517
N -4.001 -1.371 1.783
H -6.056 1.248 1.407
N 0.288 0.757 1.252
O -2.030 0.423 1.188
C 2.295 -3.275 0.107
H -1.784 1.440 -1.068
P 1.826 1.478 -1.756
C 0.583 -0.180 0.178
F 1.382 -1.987 -1.625
H -0.593 2.682 -0.752
N 2.598 -4.409 -0.739
C -5.622 0.279 1.580
H 3.526 -4.311 -1.129
H 1.302 -3.398 0.540
C -5.092 -2.023 2.047
H 2.467 2.343 0.413
C -0.940 1.376 0.919
H 0.257 3.128 -2.729
H 1.953 -4.450 -1.515
H 4.368 -0.571 2.035
C -3.254 0.942 1.185
C 2.180 2.798 -0.532
O -3.510 2.100 0.943
H 3.014 -3.218 0.921
H -5.118 -3.074 2.288
H 0.324 0.361 2.180
H -0.116 -1.028 0.176
N 2.714 -0.344 1.233
S -6.542 -1.092 1.990

CP(C)[C@@H]1C[C@@H](OC(=O)c2cscn2)N[C@@H]1/C(=N\O)C(F)(F)CN, C13H19F2N4O3PS

Rotational constants (GHz): 0.385, 0.097, 0.093

43
CP(C)[C@@H]1C[C@@H](OC(=O)c2cscn2)N[C@@H]1/C(=N\O)C(F)(F)CN
F -2.001 0.196 -3.328
H 3.936 -2.045 -0.019
N -0.266 1.085 -5.375
H 0.001 1.950 -4.927
H -2.439 0.746 -0.262
H 2.366 -2.810 0.209
H 3.260 0.937 0.646
C 0.031 -0.025 -4.496
C -1.856 -0.317 4.270
N 0.399 1.990 -2.602
C -2.094 -0.966 5.449
H 2.798 1.709 -0.883
S -2.054 0.147 6.735
H -2.282 -2.016 5.587
H -2.392 -1.601 0.599
C -0.665 -0.029 -3.139
H -0.297 1.701 -0.139
C -0.373 0.726 -0.617
C 2.901 -1.864 0.269
H 4.219 0.662 -0.823
H 0.159 -2.014 1.275
C -0.157 0.955 -2.098
H -1.586 2.425 5.937
O 0.825 2.904 -1.633
H -1.261 1.131 -5.548
H 1.103 -0.087 -4.318
F -0.558 -1.290 -2.634
O -1.982 -2.239 2.899
C -1.572 -0.890 0.620
N -1.675 0.100 -0.383
C -1.824 -1.042 2.976
C 3.210 0.807 -0.437
H 2.882 -1.504 1.300
C -1.719 1.407 5.606
H 0.947 0.227 1.003
H -0.280 -0.953 -4.974
C 0.644 -0.242 0.063
C -0.197 -1.483 0.397
P 2.179 -0.641 -0.896
O -1.604 -0.235 1.942
H 1.159 3.626 -2.170
N -1.642 1.036 4.364
H -0.243 -2.175 -0.443

CP(C)[C@@H]1C[C@H](OC(=O)c2cscn2)N[C@@H]1/C(=N/O)C(F)(F)CN, C13H19F2N4O3PS

Rotational constants (GHz): 0.289, 0.149, 0.118

43
CP(C)[C@@H]1C[C@H](OC(=O)c2cscn2)N[C@@H]1/C(=N/O)C(F)(F)CN
N 1.315 1.923 3.244
H 0.356 2.390 0.259
H -2.035 0.366 -2.413
F 2.940 -0.397 1.020
H -2.972 2.514 2.615
H 1.826 2.776 3.064
O 0.836 -0.983 -1.969
H 3.174 0.827 3.183
H -4.315 0.938 -0.894
C 0.133 0.256 -2.192
P -2.581 0.937 0.816
F 2.623 1.752 0.851
H -1.491 -0.817 -1.227
C 2.102 0.607 1.385
H 1.707 -6.385 -2.761
H -2.152 3.320 1.266
C 0.149 1.404 -0.151
H -3.874 2.606 -0.468
C -2.197 2.402 1.858
C -1.336 1.241 -0.525
C 1.992 -3.306 -1.195
N 0.855 1.245 -1.432
N 0.025 -0.671 1.012
H -0.022 -2.285 1.913
C 0.432 -2.028 -2.704
O 0.652 -1.605 1.842
O -0.398 -1.971 -3.574
H -1.606 2.202 -0.978
H 0.169 0.474 -3.257
H -4.897 1.638 0.612
C 1.678 -5.368 -2.403
H 1.089 1.909 4.228
H 1.689 -0.130 3.329
H 0.908 2.120 -1.931
C 0.719 0.375 0.798
N 0.974 -4.429 -2.956
S 2.594 -4.889 -1.021
H -1.242 2.255 2.365
H 2.261 -2.506 -0.524
C 1.151 -3.252 -2.273
C -4.050 1.603 -0.073
C -1.304 0.176 -1.631
C 2.122 0.763 2.891